Proton affinities, calculated (gas phase, 298.15 K, ±0.02 eV)

[N-]=[N+]=NC(=O)C=CBr

| ion formed | atom | proton affinity (eV) |
| --- | --- | --- |
| [N-]=[N+]=NC(=[OH+])C=CBr | O | 8.534 |

[N-]=[N+]=NC(=O)C=CCN

| ion formed | atom | proton affinity (eV) |
| --- | --- | --- |
| [N-]=[N+]=NC(=O)C=CC[NH3+] | N | 9.705 |